Acidities of COC1NC1CF, calculated (gas phase, 298.15 K, machine-learned potential, ±0.4 kcal/mol)

ion formed    atom  deprotonation enthalpy (kcal/mol)
COC1[N-]C1CF  N     372.2